Enthalpies of isomers (computed, gas phase, 298.15 K)

**C19H25Br2NO2 (±0.3 kcal/mol)**

isomer,relative enthalpy (kcal/mol)
C=CCO[C@@H](c1cccc(C)c1Br)[C@H]1C[C@]2(NO)CCC[C@@H]2[C@@H]1Br,0.0
C=CCO[C@@H](c1cccc(C)c1Br)[C@@H]1C[C@]2(NO)CCC[C@@H]2[C@@H]1Br,0.9
C=CCO[C@@H](c1cccc(C)c1Br)[C@H]1C[C@@]2(NO)CCC[C@H]2[C@H]1Br,2.6
C=CCO[C@@H](c1cccc(C)c1Br)[C@@H]1C[C@@]2(NO)CCC[C@@H]2[C@H]1Br,8.7

**C11H8N2O2 (±0.7 kcal/mol)**

isomer,relative enthalpy (kcal/mol)
NC(=O)c1ccc2ccc(C=O)cc2n1,0.0
NC(=O)c1ccc2ccc(C=O)nc2c1,4.2
COC(=O)c1c[nH]c2cc(C#N)ccc12,11.2
CC(=O)Nc1cc2ccc(C#N)cc2o1,15.9
CC(=O)Oc1c[nH]c2cc(C#N)ccc12,16.0
CC(=O)Nc1ccc2cc(C#N)oc2c1,21.4
C#Cc1ccc2nc(OC(C)=O)[nH]c2c1,41.1
C#Cc1nc2ccc(C(=O)OC)cc2[nH]1,44.4
C#Cc1ccc2nc(C(=O)OC)[nH]c2c1,44.7
C#Cc1nc2ccc(OC(C)=O)cc2[nH]1,46.0
C=Cc1ccc2ccc([N+](=O)[O-])cc2n1,86.0
C=Cc1ccc2ccc([N+](=O)[O-])nc2c1,88.2

**C6H7F3N4O3 (±0.7 kcal/mol)**

isomer,relative enthalpy (kcal/mol)
CC(=O)[C@@H](O)[C@H](OC(F)(F)F)n1ncnn1,0.0
CN(C)[C@@H](OC(=O)c1nnno1)C(F)(F)F,27.8

**C5H8BrNO2 (±0.4 kcal/mol)**

isomer,relative enthalpy (kcal/mol)
CC(=O)COC(=N)CBr,0.0
CC(=O)OC/C=N/CBr,0.4
O=C1C[C@@H](O)CCN1Br,3.4
CO/C(CC=O)=N/CBr,12.7